**Electron affinities of radicals (calculated, gas phase, 298.15 K, ±2 kJ/mol)**

radical	anion	electron affinity (kJ/mol)
C#CC1CN(S([CH2])(=O)=O)CCO1	C#CC1CN(S([CH2-])(=O)=O)CCO1	233.8
[C]#CC1CN(OC)CCO1	[C-]#CC1CN(OC)CCO1	309.4
[C]#CC1CN(S(C)(=O)=O)CCO1	[C-]#CC1CN(S(C)(=O)=O)CCO1	339.1